Isomers (computed, gas phase, 298.15 K):

C15H14 (±0.011 eV):

isomer,enthalpy above the lowest of these (eV)
CC#C/C=C/C=C/C=C/c1ccccc1,0.000
CC#C/C=C/C=C/C=C\c1ccccc1,0.103
CC#C/C=C/C=C\C=C\c1ccccc1,0.062
CC#C/C=C/C=C\C=C/c1ccccc1,0.173

C7H11NO (±0.018 eV):

isomer,enthalpy above the lowest of these (eV)
COC[C@@H]1C[C@H]1CC#N,0.897
C=CC[C@@H]1C[C@H]1C(N)=O,0.000

C11H13N5 (±0.03 eV):

isomer,enthalpy above the lowest of these (eV)
CN(C)c1c[nH]c(/N=C/c2cnccn2)c1,1.251
CN(c1cccc2nncnc12)[C@@H]1CCN1,2.231
c1cc(NCCCc2cnccn2)ncn1,0.000

C8H14O4S (±0.01 eV):

isomer,enthalpy above the lowest of these (eV)
CC(=O)O[C@@H]1CC[C@H](S(C)(=O)=O)C1,0.000
CC(=O)O[C@@H]1CC[C@@H](S(C)(=O)=O)C1,0.007